## Calculated geometry (gas phase, Å, at the energy minimum)

### COC/C(CCc1ccccc1)=N\O, C11H15NO2

Rotational constants (GHz): 1.221, 0.324, 0.263

29
COC/C(CCc1ccccc1)=N\O C11H15NO2
H -1.3951 -1.6451 0.9729
H -1.6404 0.0889 -2.9246
H -0.8313 1.4059 -1.0201
H -0.7800 0.7069 0.5979
O 3.0405 3.1139 -0.3328
H -2.7148 -3.5853 0.1959
C -2.4788 -2.7844 -0.4909
H 0.9967 1.5734 3.7999
H 1.1557 -0.7150 -0.1063
H -2.9548 -1.8461 -3.7089
H 2.9864 1.6312 1.6039
C 1.7643 1.3204 -0.1126
N 2.3150 2.0862 -0.9749
C -2.9188 -2.8454 -1.8091
C -1.4272 -0.6457 -0.9217
C 0.9134 0.2067 -0.6347
C -1.7377 -1.6925 -0.0533
H 3.4038 3.5969 -1.0774
C -2.6140 -1.8083 -2.6837
H 1.0091 -0.1992 3.9441
C -1.8734 -0.7175 -2.2405
H -3.4972 -3.6921 -2.1505
C 1.9208 1.5462 1.3640
H 1.1369 0.0704 -1.6919
C 1.4796 0.6519 3.4611
O 1.3291 0.4812 2.0702
C -0.5826 0.5059 -0.4552
H 1.4580 2.5024 1.6387
H 2.5365 0.6878 3.7404

### OOC[C@H]1CO1, C3H6O3

Rotational constants (GHz): 6.612, 3.026, 2.585

12
OOC[C@H]1CO1 C3H6O3
H -1.1341 -0.1572 1.4519
C 0.7231 -0.3443 0.3027
O -0.8335 1.2319 -0.6640
C -0.2583 -0.7712 1.2943
H 0.9365 1.7701 0.0965
O -1.2984 0.4049 -1.7609
O -0.2015 -1.3990 0.0002
H 1.0339 0.8837 -1.4417
C 0.5318 0.9326 -0.4749
H 0.0508 -1.4085 2.1109
H 1.7491 -0.6782 0.4128
H -1.2994 -0.4648 -1.3278

### C#CCc1cccc(/C=C\O)c1, C11H10O

Rotational constants (GHz): 1.084, 0.846, 0.492

22
C#CCc1cccc(/C=C\O)c1 C11H10O
H 1.8141 -2.5188 -1.0721
C -1.1930 0.5034 0.4804
O 0.7332 2.7432 1.1153
C -1.7083 -1.8483 0.7239
C -2.0100 -0.5178 0.9766
H -2.5500 2.1838 0.8547
C 0.2297 -1.1841 -0.5465
H -2.3419 -2.6285 1.1217
C -1.5080 1.9048 0.7847
H 0.5241 0.9190 -0.7542
H 4.1319 0.9901 -1.3995
H 1.0778 -1.7141 -2.4389
C 2.4872 -0.5699 -1.4111
C 1.4149 -1.5621 -1.4108
C 3.3581 0.2632 -1.4036
H -2.8742 -0.2609 1.5743
C -0.0858 0.1485 -0.2989
C -0.5860 -2.1843 -0.0258
H 0.9746 1.8199 0.9832
H -0.9271 3.8714 1.2954
C -0.6150 2.8653 1.0592
H -0.3464 -3.2239 -0.2082

### CN(C)c1cccnc1-c1ccncc1, C12H13N3

Rotational constants (GHz): 1.003, 0.490, 0.360

28
CN(C)c1cccnc1-c1ccncc1 C12H13N3
C -2.1683 0.6897 -1.1186
C 0.8311 -2.1190 1.4597
N 0.2225 1.2321 -0.9814
C 1.2701 0.4604 -1.6429
H 1.0911 1.2431 1.4027
C -0.7733 -0.5430 0.3915
H 2.2766 -3.3657 2.4400
H -3.7814 -1.7967 0.4981
H -0.7914 3.0491 -1.1864
H 0.2039 -2.9384 1.1413
H 3.0856 0.6448 2.7362
C -2.9909 -1.1292 0.1825
C 1.9850 -2.3521 2.1961
H 2.1778 1.0602 -1.6914
H -0.4445 2.2490 -2.7365
C -0.0648 2.4431 -1.7235
C 0.4804 -0.8083 1.1436
H 0.8580 3.0125 -1.8165
C 1.3112 0.2080 1.6135
H -4.2214 0.0471 -1.1260
C -3.2318 -0.1097 -0.7223
H 1.4899 -0.4460 -1.0886
N 2.7913 -1.3864 2.6454
H -2.3267 1.4660 -1.8515
H 0.9755 0.1863 -2.6641
C -0.8975 0.4726 -0.5862
C 2.4350 -0.1321 2.3553
N -1.7930 -1.3373 0.7301

### CSC(O)(O)CC(C)=O, C5H10O3S

Rotational constants (GHz): 2.608, 0.817, 0.795

19
CSC(O)(O)CC(C)=O C5H10O3S
H -3.1183 0.5966 -0.8751
H 3.0509 -0.4125 0.8435
H -3.7291 1.6211 0.4437
S -1.4279 1.9748 0.1312
C -0.2091 0.7782 -0.5094
H 3.1532 -2.1261 0.3547
O -0.7521 0.1588 -1.6247
C 2.5236 -1.3668 0.8066
C -2.9205 0.9676 0.1248
C 1.2708 -1.1809 0.0079
H -2.8436 0.1398 0.8268
C 0.2309 -0.2211 0.5576
H 0.7152 2.0797 -1.5692
O 0.9448 1.5159 -0.8234
H -0.2308 -0.6491 -1.7725
H 0.6174 0.3257 1.4137
H -0.6351 -0.8032 0.8754
H 2.2753 -1.6369 1.8334
O 1.0842 -1.7617 -1.0450